Reaction enthalpies from bond strengths (calculated, isolated molecules, 298.15 K, bond dissociation enthalpies in kJ/mol, machine-learned potential, ±2 kJ/mol)

CCc1cnc(N)cn1 + Cl → CCc1cnc(Cl)cn1 + N: ΔH 33.2 kJ/mol
  broken: C-N in CCc1cnc(N)cn1 437.9, Cl-H in Cl 431.1
  formed: C-Cl in CCc1cnc(Cl)cn1 387.2, N-H in N 448.6

COc1cnc(O)cn1 + O → OO + COc1cnccn1: ΔH 303.2 kJ/mol
  broken: O-C in COc1cnc(O)cn1 475.5, O-H in O 496.4
  formed: O-O in OO 209.5, C-H in COc1cnccn1 459.2

CSc1cnc(F)cn1 + Br → CSc1cnc(Br)cn1 + F: ΔH -8.1 kJ/mol
  broken: C-F in CSc1cnc(F)cn1 523.6, Br-H in Br 364.7
  formed: C-Br in CSc1cnc(Br)cn1 326.1, F-H in F 570.3

CSc1cnc(N)cn1 + Cl → Nc1cnc(Cl)cn1 + CS: ΔH 32.8 kJ/mol
  broken: C-S in CSc1cnc(N)cn1 353.3, Cl-H in Cl 431.1
  formed: C-Cl in Nc1cnc(Cl)cn1 391.3, S-H in CS 360.3